**Tautomers (computed, gas phase, 298.15 K, ±0.5 kcal/mol)**

tautomer A	tautomer B	ΔH (A to B) (kcal/mol)	ΔG (A to B) (kcal/mol)	B at equilibrium (%)
CSCC(CCl)C(=O)O	CSCC(CCl)=C(O)O	17.9	18.1	<1
C[Si](C)(C)CC(C(=O)O)C(=O)O	C[Si](C)(C)CC(C(=O)O)=C(O)O	5.6	6.8	<1